## Calculated deprotonation enthalpies of NN1CCC(CO)C1 (isolated molecules, 298.15 K, machine-learned potential, ±0.02 eV)

ion formed        atom  deprotonation enthalpy (eV)
NN1CCC(C[O-])C1   O     16.139
[NH-]N1CCC(CO)C1  N     16.603